Conformers of C[Si](C)(C)[C@@H]1CCSO[C@H](/C=C\NS(=O)(=O)c2cn[nH]n2)C1, calculated (isolated molecules, atoms numbered as in the SMILES, hydrogens last, ±0.1 kcal/mol):

conformer: shape | energy above the lowest (kcal/mol)
1: C1-Si2-C5-C6 64°; O9-C10-C11-C12 31°; C11-C12-N13-S14 -151°; C12-N13-S14-O15 -175°; N13-S14-C17-C18 107°; hydrogen bond N13-H···O9 2.03 Å | 0.00
2: C1-Si2-C5-C6 -53°; O9-C10-C11-C12 34°; C11-C12-N13-S14 159°; C12-N13-S14-O15 36°; N13-S14-C17-C18 -111°; hydrogen bond N13-H···O9 2.05 Å | 1.72
3: C1-Si2-C5-C6 65°; O9-C10-C11-C12 38°; C11-C12-N13-S14 155°; C12-N13-S14-O15 37°; N13-S14-C17-C18 -111°; hydrogen bond N13-H···O9 2.04 Å | 1.74
4: C1-Si2-C5-C6 -179°; O9-C10-C11-C12 87°; C11-C12-N13-S14 126°; C12-N13-S14-O15 49°; N13-S14-C17-C18 133° | 1.95
5: C1-Si2-C5-C6 -63°; O9-C10-C11-C12 -20°; C11-C12-N13-S14 155°; C12-N13-S14-O15 43°; N13-S14-C17-C18 116°; hydrogen bond N13-H···O9 1.96 Å | 5.23